Computed conformers (isolated molecules, atoms numbered as in the SMILES, hydrogens last, machine-learned potential, ±0.1 kcal/mol)

**O=C(O)CCCc1ccc(F)cc1**

conformer: shape | energy above the lowest (kcal/mol)
1: O1-C2-O3-H14 -1°; O1-C2-C4-C5 -8°; C2-C4-C5-C6 -68°; C4-C5-C6-C7 -59°; C5-C6-C7-C8 -72° | 0.00
2: O1-C2-O3-H14 0°; O1-C2-C4-C5 103°; C2-C4-C5-C6 -63°; C4-C5-C6-C7 -64°; C5-C6-C7-C8 96° | 0.24
3: O1-C2-O3-H14 1°; O1-C2-C4-C5 11°; C2-C4-C5-C6 70°; C4-C5-C6-C7 -179°; C5-C6-C7-C8 85° | 0.25
4: O1-C2-O3-H14 -1°; O1-C2-C4-C5 -4°; C2-C4-C5-C6 -180°; C4-C5-C6-C7 -62°; C5-C6-C7-C8 107° | 0.52
5: O1-C2-O3-H14 0°; O1-C2-C4-C5 -4°; C2-C4-C5-C6 178°; C4-C5-C6-C7 179°; C5-C6-C7-C8 -88° | 0.98

**O=C(O)CCCc1ccccc1**

1: O1-C2-O3-H13 1°; O1-C2-C4-C5 8°; C2-C4-C5-C6 68°; C4-C5-C6-C7 59°; C5-C6-C7-C8 72° | 0.00
2: O1-C2-O3-H13 1°; O1-C2-C4-C5 12°; C2-C4-C5-C6 70°; C4-C5-C6-C7 -179°; C5-C6-C7-C8 85° | 0.35
3: O1-C2-O3-H13 0°; O1-C2-C4-C5 108°; C2-C4-C5-C6 -63°; C4-C5-C6-C7 -64°; C5-C6-C7-C8 97° | 0.41
4: O1-C2-O3-H13 0°; O1-C2-C4-C5 3°; C2-C4-C5-C6 180°; C4-C5-C6-C7 62°; C5-C6-C7-C8 -107° | 0.47
5: O1-C2-O3-H13 0°; O1-C2-C4-C5 5°; C2-C4-C5-C6 -179°; C4-C5-C6-C7 -179°; C5-C6-C7-C8 90° | 0.98

**O=C(O)CCCc1ccco1**

1: O1-C2-O3-H12 0°; O1-C2-C4-C5 1°; C2-C4-C5-C6 180°; C4-C5-C6-C7 61°; C5-C6-C7-C8 -114° | 0.00
2: O1-C2-O3-H12 1°; O1-C2-C4-C5 11°; C2-C4-C5-C6 68°; C4-C5-C6-C7 176°; C5-C6-C7-C8 112° | 0.00
3: O1-C2-O3-H12 0°; O1-C2-C4-C5 -104°; C2-C4-C5-C6 61°; C4-C5-C6-C7 62°; C5-C6-C7-C8 -103° | 0.14
4: O1-C2-O3-H12 0°; O1-C2-C4-C5 -3°; C2-C4-C5-C6 179°; C4-C5-C6-C7 178°; C5-C6-C7-C8 113° | 0.62
5: O1-C2-O3-H12 -1°; O1-C2-C4-C5 97°; C2-C4-C5-C6 -179°; C4-C5-C6-C7 -62°; C5-C6-C7-C8 119° | 0.73